Computed positions (Å) and forces (kJ/mol/Å, ±0.9), a distorted molecule. Atoms in the order of the SMILES, hydrogens last

CC(C)(C)CC(=O)O/N=C/C(F)F

Energy above the relaxed shape: 630.5 kJ/mol

atom x y z Fx Fy Fz
C1 0.779 -2.622 1.850 175.9 761.5 119.6
C2 -0.058 -1.607 0.890 258.9 -368.1 -52.9
C3 -0.612 -0.434 1.514 684.0 -391.6 1115.2
C4 -1.092 -2.576 0.400 -380.1 509.7 107.1
C5 0.965 -1.147 -0.300 52.6 -76.3 559.9
C6 0.192 -0.362 -1.096 -534.9 598.5 -1032.4
O7 -0.640 -0.504 -2.097 306.4 -182.3 497.0
O8 0.518 1.038 -1.051 263.5 -287.8 350.3
N9 -0.098 1.929 -1.809 58.2 397.5 77.6
C10 0.401 3.111 -1.409 -500.7 -2.1 -417.4
C11 -0.347 4.391 -2.032 483.8 -660.9 -657.1
F12 -0.822 5.086 -1.161 -192.1 422.7 380.9
F13 0.800 5.007 -2.850 -210.7 -17.6 197.2
H14 0.222 -2.833 2.736 -32.3 -68.0 22.4
H15 1.689 -1.799 2.236 -198.0 -246.6 -59.8
H16 1.271 -3.340 1.313 69.7 -201.9 -106.0
H17 -1.179 0.205 1.187 -569.1 608.2 -442.7
H18 -1.120 -0.723 2.626 80.8 24.7 -284.4
H19 0.326 0.213 2.127 -216.0 -147.4 -208.5
H20 -0.823 -3.375 -0.129 127.6 -303.6 -173.8
H21 -1.767 -1.926 -0.197 12.6 -76.1 -53.9
H22 -1.795 -2.758 1.227 60.5 -64.8 1.9
H23 1.865 -0.705 0.203 -104.6 8.8 -72.6
H24 1.225 -2.019 -0.737 84.5 -258.4 -173.3
H25 1.079 3.445 -0.719 190.9 -37.1 191.6
H26 -1.015 4.076 -2.884 28.6 58.6 113.7